Bond lengths and angles, calculated (isolated molecules, atoms numbered as in the SMILES, hydrogens last):

O[C@H](c1cccc2cccnc12)[C@]1(N[C@H]2CCCN2)CCCN1:

bond: length (Å)
O1-C2: 1.413
C2-C3: 1.505
C3:C4: 1.375
C4:C5: 1.411
C5:C6: 1.368
C6:C7: 1.415
C7:C8: 1.413
C8:C9: 1.368
C9:C10: 1.411
C10:N11: 1.314
N11:C12: 1.366
C2-C13: 1.554
C13-N14: 1.449
N14-C15: 1.442
C15-C16: 1.532
C16-C17: 1.525
C17-C18: 1.523
C18-N19: 1.475
C13-C20: 1.544
C20-C21: 1.527
C21-C22: 1.522
C22-N23: 1.461
C12:C3: 1.427
N23-C13: 1.487
C12:C7: 1.420
N19-C15: 1.492

angle: value (degrees)
O1-C2-C3: 108.7
O1-C2-C13: 108.4
C3-C2-C13: 115.1
C2-C3-C4: 120.4
C2-C3-C12: 120.9
C4-C3-C12: 118.7
C3-C4-C5: 121.8
C4-C5-C6: 120.4
C5-C6-C7: 119.8
C6-C7-C8: 122.0
C6-C7-C12: 120.0
C8-C7-C12: 118.1
C7-C8-C9: 119.5
C8-C9-C10: 118.3

O[C@H](c1cccc2cccnc12)[C@]1(N[C@@H]2CCCN2)CCCN1:

bond: length (Å)
O1-C2: 1.415
C2-C3: 1.511
C3:C4: 1.377
C4:C5: 1.410
C5:C6: 1.369
C6:C7: 1.413
C7:C8: 1.413
C8:C9: 1.368
C9:C10: 1.411
C10:N11: 1.314
N11:C12: 1.365
C2-C13: 1.561
C13-N14: 1.469
N14-C15: 1.447
C15-C16: 1.531
C16-C17: 1.539
C17-C18: 1.549
C18-N19: 1.466
C13-C20: 1.542
C20-C21: 1.539
C21-C22: 1.523
C22-N23: 1.463
C12:C3: 1.427
N23-C13: 1.465
C12:C7: 1.422
N19-C15: 1.471

angle: value (degrees)
O1-C2-C3: 108.0
O1-C2-C13: 107.8
C3-C2-C13: 114.5
C2-C3-C4: 120.1
C2-C3-C12: 121.5
C4-C3-C12: 118.4
C3-C4-C5: 121.9
C4-C5-C6: 120.4
C5-C6-C7: 119.7
C6-C7-C8: 122.0
C6-C7-C12: 119.9
C8-C7-C12: 118.0
C7-C8-C9: 119.5
C8-C9-C10: 118.3